Computed geometry (gas phase, Å, at the energy minimum):

27
C9H14O4
H -1.5574 0.5459 -1.1566
O -0.7558 1.4659 1.0963
H -2.0077 2.2905 3.1851
C -0.3129 -1.5361 -2.2077
C 0.6104 -2.5684 -2.7904
H 1.7440 -0.6273 2.0515
H 0.7005 -2.1110 2.3818
H 1.4177 -2.7373 -2.0771
O 0.9985 1.8144 2.4702
H -0.6395 3.2277 3.8418
H -1.0227 -1.2461 0.7567
C 0.2211 -0.1152 -2.1582
C -1.1163 2.8628 2.9397
H 0.0884 0.2829 -3.1687
H -0.3766 1.8245 -1.4308
H 1.0562 -2.2071 -3.7172
C -0.4923 0.7775 -1.1516
H 0.0741 -3.4960 -2.9641
C -0.1544 2.0014 2.1775
H 1.2973 -0.1454 -1.9801
C -0.0376 -0.7940 0.7812
C 0.0495 0.6133 0.2570
C 0.9615 -1.2955 1.7209
O 1.0156 -1.6543 0.3322
H 1.0893 0.9370 0.3143
O -1.4273 -1.8098 -1.8189
H -1.4235 3.6995 2.3152

Structure: CC(=O)CC[C@@H](OC(C)=O)[C@@H]1CO1

23
C6H14O2Si
C -0.3035 1.6234 -0.7832
H 1.3127 0.0792 -1.8894
H -2.9955 1.0623 -1.2764
H -1.4848 0.6097 -3.1112
H 2.5667 -2.2227 1.2909
C -0.7605 -0.5304 0.4632
H -1.2209 0.0880 1.2385
H -0.5962 2.2065 0.0990
H 0.5013 3.0793 -1.8529
H 0.3552 -2.3625 0.3171
C -0.1447 -1.7826 1.0924
H -0.9518 -2.3984 1.4953
C 0.2576 0.2986 -0.2916
O 0.8050 2.2669 -1.4434
C 0.8226 -1.4581 2.1870
H 1.1026 0.5296 0.3674
H -1.9844 2.8745 -2.4864
O 0.7171 -0.4819 -1.3848
H 0.4160 -0.9540 3.0591
Si -1.7717 1.5004 -1.9761
H 2.7821 -1.4677 2.9656
H -1.5514 -0.8304 -0.2277
C 2.1262 -1.7296 2.1477

Structure: C=CCC[C@@H](O)[C@@H](O)[SiH3]

23
C6H14O2Si
H -1.4067 2.0080 0.5940
O -0.1224 -0.0120 1.7657
H 1.9521 3.5192 0.3847
C 0.4042 2.3584 -0.4602
Si 0.2136 -2.8231 -1.1894
C -0.1100 -1.9603 0.4595
H 0.3370 -4.2717 -0.9603
H 1.4599 -2.2922 -1.7782
O 0.8213 -2.5235 1.3813
H 1.0779 -0.2243 0.1039
H -0.6644 -0.0300 -1.5537
H 0.4235 3.3361 1.4066
C 0.9611 3.1038 0.4949
H -1.1373 -2.1674 0.7900
C -0.9592 1.7471 -0.3656
H 0.3183 0.8367 1.8553
H 0.7830 -1.9610 2.1625
C 0.0533 -0.4522 0.4155
H -1.9359 -0.1709 -0.3458
H -1.6027 2.1660 -1.1423
H 0.9671 2.1571 -1.3666
C -0.9338 0.2245 -0.5250
H -0.8997 -2.5685 -2.1269

Structure: C=CCC[C@@H](O)[C@H](O)[SiH3]

31
C13H16O2
C -4.1759 -1.4332 -0.8838
C 3.2470 0.8237 2.4530
H -1.3805 0.4132 1.2867
H -4.8824 -1.8594 -0.1809
H 2.5976 -0.8997 3.5577
H 1.3867 2.4425 0.1291
C 2.9009 1.7632 1.4893
O -2.5209 -1.8602 0.8082
H -0.3613 -1.4363 0.0068
C 1.0880 -0.2154 2.1986
H 0.6371 0.9145 -3.4076
H 1.5799 -1.8333 -1.1448
H -0.0502 1.8254 -2.0619
C 2.3365 -0.1673 2.8066
H 3.6018 2.5378 1.2109
C -0.6056 0.6276 0.5511
H 0.3774 -0.9839 2.4777
C 0.7318 0.7228 1.2284
H -4.1099 -2.0660 -1.7672
H -1.0747 0.7424 -2.9886
H -0.8575 1.5685 0.0616
C 1.3531 -1.0255 -1.8269
C 1.6513 1.7091 0.8803
C -0.6284 -0.5015 -0.4825
H -4.5017 -0.4473 -1.2054
C -2.8245 -1.3486 -0.2397
H 2.0409 -0.8518 -2.6433
C -0.0712 0.8672 -2.5835
C 0.2725 -0.2623 -1.6598
O -1.9751 -0.6310 -0.9978
H 4.2172 0.8646 2.9276

Structure: C=C(C)[C@@H](Cc1ccccc1)OC(C)=O

22
C7H10O5
O -2.1736 -0.7523 -1.2938
C -0.2049 0.4044 -0.0213
C 1.9425 -0.4435 0.5858
H 3.8653 -0.0658 -0.2773
H -4.0694 1.0562 0.3547
C 0.5205 -0.8989 0.2474
H -0.2009 0.6531 -1.0807
C 2.8876 -0.4303 -0.5973
C -3.8230 -0.0018 0.2970
H -4.5416 -0.5226 -0.3246
O 1.8129 0.9095 1.0707
O 0.3049 2.5630 1.0013
H 0.4902 -1.5770 -0.5997
H 2.3818 -1.0253 1.3947
H -3.8405 -0.3994 1.3092
O -1.5318 0.4602 0.4851
C -2.4532 -0.1615 -0.2844
H 0.0665 -1.3829 1.1112
H 3.0041 -1.4464 -0.9724
H 2.5749 1.2695 -1.4785
C 0.6132 1.4424 0.7346
O 2.3746 0.3495 -1.6616

Structure: CC(=O)O[C@@H]1C[C@@H](CO)OC1=O